## Reaction thermochemistry (calculated, isolated molecules, 298.15 K, ±4 kJ/mol)

| reaction | ΔH (kJ/mol) |
| --- | --- |
| C#CCC(=O)Nc1cccc(Cl)c1 + O[N+](=O)[O-] (nitric acid) = C#CCC(=O)Nc1cc(Cl)ccc1[N+](=O)[O-] + O (water) | -121 |
| C#CCC(=O)Nc1cccc(Cl)c1 + O (water) = C#CCC(=O)O (carboxymethylacetylene) + Nc1cccc(Cl)c1 | 21 |
| C#CCC(=O)Nc1cccc(Cl)c1 + ClCl (chlorine) = C#CC(Cl)C(=O)Nc1cccc(Cl)c1 + Cl (hydrogen chloride) | -92 |
| C#CCC(=O)Nc1cccc(Cl)c1 + C (methane) = C#CCC (ethylacetylene) + O=CNc1cccc(Cl)c1 | 38 |
| C#CCC(=O)Nc1cccc(Cl)c1 + [H][H] (hydrogen) = C=CCC(=O)Nc1cccc(Cl)c1 | -168 |
| C#CCC(=O)Nc1cccc(Cl)c1 + O[N+](=O)[O-] (nitric acid) = C#CCC(=O)Nc1ccc([N+](=O)[O-])c(Cl)c1 + O (water) | -98 |
| C#CCC(=O)Nc1cccc(Cl)c1 + ClCl (chlorine) = C#CCC(=O)Nc1ccc(Cl)c(Cl)c1 + Cl (hydrogen chloride) | -113 |
| C#CCC(=O)Nc1cccc(Cl)c1 + ClCl (chlorine) = C#CCC(=O)Nc1cccc(Cl)c1Cl + Cl (hydrogen chloride) | -116 |
| C#CCC(=O)Nc1cccc(NC(C)=O)c1 + ClCl (chlorine) = C#CCC(=O)Nc1cccc(NC(=O)CCl)c1 + Cl (hydrogen chloride) | -112 |
| C#CCC(=O)Nc1cccc(NC(C)=O)c1 + ClCl (chlorine) = C#CC(Cl)C(=O)Nc1cccc(NC(C)=O)c1 + Cl (hydrogen chloride) | -93 |
| C#CCC(=O)Nc1cccc(NC(C)=O)c1 + C (methane) = C#CCC (ethylacetylene) + CC(=O)Nc1cccc(NC=O)c1 | 37 |
| C#CCC(=O)Nc1cccc(NC(C)=O)c1 + ClCl (chlorine) = C#CCC(=O)Nc1ccc(Cl)c(NC(C)=O)c1 + Cl (hydrogen chloride) | -126 |
| C#CCC(=O)Nc1cccc(NC(C)=O)c1 + O (water) = C#CCC(=O)Nc1cccc(N)c1 + CC(=O)O (acetic acid) | 7 |
| C#CCC(=O)Nc1cccc(NC(C)=O)c1 + [H][H] (hydrogen) = C=CCC(=O)Nc1cccc(NC(C)=O)c1 | -168 |
| C#CCC(=O)Nc1cccc(NC(C)=O)c1 + O[N+](=O)[O-] (nitric acid) = C#CCC(=O)Nc1cc(NC(C)=O)ccc1[N+](=O)[O-] + O (water) | -128 |
| C#CCC(=O)Nc1cccc(NC(C)=O)c1 + O (water) = C#CCC(=O)O (carboxymethylacetylene) + CC(=O)Nc1cccc(N)c1 | 24 |